Computed reaction thermochemistry (isolated molecules, 298.15 K, machine-learned potential, ±3 kJ/mol)

reaction: reaction enthalpy (kJ/mol); Gibbs energy of reaction (kJ/mol)
- C=CC(CC(C#CC)C(C)Br)C(F)F ⇌ C=CC(C#CC)CC(C=C)C(F)F + Br: 74; 27
- C=CC(C#CC)CC + C=CCC(F)F ⇌ C=CC(C#CC)CC(C=C)C(F)F + C: -15; -4
- C=CC(C#CC)CC(Cl)(C=C)C(F)F + Cl ⇌ C=CC(C#CC)CC(C=C)C(F)F + ClCl: 111; 106
- C=CC(CC(C#CC)C1CC=CCC1)C(F)F ⇌ C=CC(C#CC)CC(C=C)C(F)F + C=CC=C: 165; 101
- C=CC(C#CC)CC(C(F)F)C(Br)CBr ⇌ C=CC(C#CC)CC(C=C)C(F)F + BrBr: 108; 55
- C=CC(C=CC)CC(C=C)C(F)F ⇌ C=CC(C#CC)CC(C=C)C(F)F + [H][H]: 158; 117
- C=CC(C#CC)CC(CC)C(F)F ⇌ C=CC(C#CC)CC(C=C)C(F)F + [H][H]: 121; 84
- C=CC(CC(C#CC)CC)C(F)F ⇌ C=CC(C#CC)CC(C=C)C(F)F + [H][H]: 130; 94
- CC + COC1COC(C)C1 ⇌ CCC1CC(OC)CO1 + C: -11; -7
- CCC1CC(OC)C(Cl)O1 + Cl ⇌ CCC1CC(OC)CO1 + ClCl: 144; 141
- CCC1(Cl)CC(OC)CO1 + Cl ⇌ CCC1CC(OC)CO1 + ClCl: 151; 147
- CNc1nc(Cl)no1 + Cl ⇌ CNc1ncno1 + ClCl: 110; 108
- CNc1nc([N+](=O)[O-])no1 + O ⇌ CNc1ncno1 + O[N+](=O)[O-]: 81; 77
- ClCNc1ncno1 + Cl ⇌ CNc1ncno1 + ClCl: 123; 120